Tautomeric equilibria, computed (gas phase, 298.15 K, from a machine-learned potential, ±0.03 eV):

tautomer A: tautomer B; ΔH (A to B) (eV); ΔG (A to B) (eV)
CC(=O)OCc1cccc(P(=O)(O)O)c1: C=C(O)OCc1cccc(P(=O)(O)O)c1; 1.146; 1.172
CC(=O)Oc1cccc(CCC#N)c1: C=C(O)Oc1cccc(CCC#N)c1; 1.064; 1.088
CC(=O)Oc1cccc(CCO)c1: C=C(O)Oc1cccc(CCO)c1; 1.097; 1.109
CC(=O)Oc1cccc(CCc2ccccc2)c1: C=C(O)Oc1cccc(CCc2ccccc2)c1; 1.082; 1.102
CC(=O)Oc1cccc(CN)c1: C=C(O)Oc1cccc(CN)c1; 1.111; 1.139
CC(=O)Oc1cccc(Cc2cccs2)c1: C=C(O)Oc1cccc(Cc2cccs2)c1; 1.072; 1.091